Electron affinities of radicals (calculated, isolated molecules, 298.15 K, machine-learned potential, ±3 kJ/mol):

| radical | anion | electron affinity (kJ/mol) |
| --- | --- | --- |
| C#CCc1cc(F)ccc1C#CC1CC(Br)C(C)N(C[NH])C1 | C#CCc1cc(F)ccc1C#CC1CC(Br)C(C)N(C[NH-])C1 | 167.7 |
| C#CC[Si](C)(CC=C)c1ccc(C(=O)O)c(C([CH2])=O)c1 | C#CC[Si](C)(CC=C)c1ccc(C(=O)O)c(C([CH2-])=O)c1 | 236.2 |
| [C]#CN(C#N)C1CCC1 | [C-]#CN(C#N)C1CCC1 | 299.1 |
| C#C[CH]S(=O)(=O)c1nc([Si](C)(C)CF)no1 | C#C[CH-]S(=O)(=O)c1nc([Si](C)(C)CF)no1 | 304.5 |
| [C]#CCc1nnc(OC)o1 | [C-]#CCc1nnc(OC)o1 | 315.2 |
| [C]#CN(C(=O)Nc1conn1)C1CNCC(F)C1(F)OC | [C-]#CN(C(=O)Nc1conn1)C1CNCC(F)C1(F)OC | 324.7 |
| [C]#CCOc1ncon1 | [C-]#CCOc1ncon1 | 331.2 |
| [C]#CCSC(F)(C(=O)Oc1nnsn1)P(C)C | [C-]#CCSC(F)(C(=O)Oc1nnsn1)P(C)C | 333.6 |
| [C]#CC[Si](C)(CC=C)c1ccc(C(=O)O)c(C(C)=O)c1 | [C-]#CC[Si](C)(CC=C)c1ccc(C(=O)O)c(C(C)=O)c1 | 336.0 |
| [C]#CC[Si](C)(COCC)c1nnns1 | [C-]#CC[Si](C)(COCC)c1nnns1 | 336.1 |
| [C]#CCSC(NC1CCOC1)c1ccccc1 | [C-]#CCSC(NC1CCOC1)c1ccccc1 | 340.2 |
| [C]#CCn1cccn1 | [C-]#CCn1cccn1 | 341.0 |
| [C]#CCn1ccnc1 | [C-]#CCn1ccnc1 | 344.2 |
| [C]#CCc1cc(F)ccc1C#CC1CC(Br)C(C)N(CN)C1 | [C-]#CCc1cc(F)ccc1C#CC1CC(Br)C(C)N(CN)C1 | 350.5 |
| [C]#CCS(=O)(=O)c1nc([Si](C)(C)CF)no1 | [C-]#CCS(=O)(=O)c1nc([Si](C)(C)CF)no1 | 382.9 |
| C#CC[Si](C)(CC=C)c1ccc(C([O])=O)c(C(C)=O)c1 | C#CC[Si](C)(CC=C)c1ccc(C(=O)[O-])c(C(C)=O)c1 | 397.4 |